Relaxed molecules: calculated positions (Å); atoms in the order of the SMILES, hydrogens last

O=C(NO)Nc1ccc(C(F)(F)F)cc1

atom x y z
O1 -3.141 -0.570 0.074
C2 -2.579 -0.605 -1.000
N3 -3.311 -0.992 -2.140
O4 -2.729 -0.602 -3.372
N5 -1.263 -0.369 -1.245
C6 -0.265 -0.070 -0.311
C7 -0.469 -0.115 1.069
C8 0.588 0.175 1.922
C9 1.838 0.510 1.419
C10 2.984 0.761 2.347
F11 3.849 1.651 1.846
F12 2.578 1.224 3.534
F13 3.684 -0.359 2.588
C14 2.039 0.558 0.043
C15 0.993 0.271 -0.815
H16 -4.246 -0.610 -2.084
H17 -2.687 -1.428 -3.863
H18 -1.010 -0.341 -2.219
H19 -1.440 -0.369 1.458
H20 0.429 0.142 2.989
H21 3.007 0.825 -0.355
H22 1.148 0.314 -1.885

CS[C@H]1CC[C@@H]1Cc1ccccc1

atom x y z
C1 3.106 2.208 -0.281
S2 1.445 2.650 0.259
C3 0.877 1.035 0.785
C4 1.327 0.410 2.124
C5 -0.111 -0.141 2.266
C6 -0.576 0.966 1.294
C7 -1.721 0.736 0.312
C8 -1.496 -0.414 -0.629
C9 -0.816 -0.218 -1.833
C10 -0.570 -1.281 -2.695
C11 -1.003 -2.561 -2.366
C12 -1.687 -2.769 -1.172
C13 -1.929 -1.702 -0.313
H14 3.692 1.821 0.550
H15 3.065 1.470 -1.079
H16 3.578 3.113 -0.656
H17 1.023 0.321 -0.028
H18 1.532 1.189 2.858
H19 2.150 -0.300 2.099
H20 -0.556 -0.157 3.259
H21 -0.200 -1.126 1.810
H22 -0.781 1.873 1.870
H23 -1.867 1.650 -0.266
H24 -2.637 0.568 0.883
H25 -0.480 0.779 -2.092
H26 -0.046 -1.109 -3.625
H27 -0.817 -3.387 -3.035
H28 -2.035 -3.759 -0.913
H29 -2.470 -1.868 0.611